Calculated isomers (isolated molecules, 298.15 K)

C10H16F3N3O4 (±0.3 kcal/mol):

isomer: relative enthalpy (kcal/mol)
- C=CN(O)[C@H]1CCCN(C(F)(F)F)[C@H]1[C@@H](CO)[N+](=O)[O-]: 2.8
- C=CN(O)[C@H]1CCCN(C(F)(F)F)[C@@H]1[C@@H](CO)[N+](=O)[O-]: 0.9
- C=CN(O)[C@H]1CCCN(C(F)(F)F)[C@H]1[C@H](CO)[N+](=O)[O-]: 0.2
- C=CN(O)[C@H]1CCCN(C(F)(F)F)[C@@H]1[C@H](CO)[N+](=O)[O-]: 0.0

C11H11FO (±0.6 kcal/mol):

- O=C[C@H](F)/C=C/Cc1ccccc1: 4.3
- C/C=C/[C@H](C=O)c1ccc(F)cc1: 1.3
- Cc1ccc(/C=C/[C@H](F)C=O)cc1: 0.0

C6H11N3S (±0.5 kcal/mol):

- CC(C)(C)Cc1nnsn1: 25.7
- CC(C)(C)c1nc(N)ns1: 0.0
- CN(C)c1cc(NN)cs1: 54.4
- CNc1ncc(N(C)C)s1: 32.7

C9H8O2 (±0.5 kcal/mol):

- O=CC=C=CCc1ccco1: 49.1
- COc1cc2ccccc2o1: 6.1
- Cc1ccc(C(=O)C=O)cc1: 1.2
- CC#CCC(=O)c1ccco1: 45.0
- C#C[C@H]1COC(=O)[C@@H]1C#CC: 65.0
- O=C=CCOc1ccccc1: 22.0
- O=C[C@H]1[C@H]2[C@@H](c3ccco3)[C@@H]12: 67.0
- C=Cc1cc(O)cc(C=O)c1: 5.5
- OCc1cc2ccccc2o1: 0.0
- C=CCC1=CC(=O)C=CC1=O: 23.0
- C#C[C@H]1C(=O)OC[C@@H]1C#CC: 65.1
- C#CCC(=O)CC(=O)C#CC: 75.2

C8H13F3O2 (±0.6 kcal/mol):

- CO[C@H]1C[C@@H](C(F)(F)F)CCCO1: 19.2
- FC(F)(F)COCOCC1CCC1: 46.4
- OC[C@H]1CCC[C@H](C(F)(F)F)CO1: 17.7
- OC[C@@]1(O)CC[C@H](C(F)(F)F)CC1: 0.0
- OCC[C@H]1CC[C@@H](OC(F)(F)F)C1: 11.7
- FC(F)(F)OC[C@H]1CCCCOC1: 21.1

C7H12NPS2 (±0.2 kcal/mol):

- CP(C)S[C@H]1C[C@@H](S)[C@H]1C#N: 0.9
- CP(C)S[C@H]1C[C@H](S)[C@@H]1C#N: 1.3
- CP(C)S[C@H]1C[C@@H](S)[C@@H]1C#N: 0.0
- CP(C)S[C@H]1C[C@H](S)[C@H]1C#N: 1.5

C11H16OS (±0.2 kcal/mol):

- C[S@](=O)/C=C/C=C/C=C/C1CCC1: 0.0
- C[S@](=O)\C=C/C=C/C=C/C1CCC1: 2.4
- C[S@](=O)/C=C/C=C\C=C/C1CCC1: 2.8
- C[S@](=O)/C=C/C=C\C=C\C1CCC1: 1.2

C6H11NO2S2 (±0.5 kcal/mol):

- NC(=O)[C@H](CO)[C@@H]1CSCS1: 0.0
- CSCC(=S)OCNC(C)=O: 10.0
- C=C[C@H](N/C=C\S)S(C)(=O)=O: 48.7